Calculated bond strengths (gas phase, 298.15 K, from a machine-learned potential, ±0.5 kcal/mol)

**O=Cc1csc(Cc2ccccc2)n1**

bond	radicals formed	bond dissociation enthalpy (kcal/mol)
C-C	formyl radical ([CH]=O) + [c]1csc(Cc2ccccc2)n1	100.4
C-C	O=Cc1cs[c]n1 + benzyl radical ([CH2]c1ccccc1)	92.7
C-C	[CH2]c1nc(C=O)cs1 + phenyl radical ([c]1ccccc1)	90.6
C-H	O=[C]c1csc(Cc2ccccc2)n1 + hydrogen atom ([H])	92.0
C-H	O=Cc1[c]sc(Cc2ccccc2)n1 + hydrogen atom ([H])	119.8
C-H	O=Cc1csc([CH]c2ccccc2)n1 + hydrogen atom ([H])	80.1
C-H	O=Cc1csc(Cc2[c]cccc2)n1 + hydrogen atom ([H])	112.7
C-H	O=Cc1csc(Cc2c[c]ccc2)n1 + hydrogen atom ([H])	112.8
C-H	O=Cc1csc(Cc2cc[c]cc2)n1 + hydrogen atom ([H])	113.1

**N#CCC=Cc1cccc(F)c1**

bond	radicals formed	bond dissociation enthalpy (kcal/mol)
C-C	[C]#N + [CH2]C=Cc1cccc(F)c1	100.8
C-C	[CH2]C#N + [CH]=Cc1cccc(F)c1	93.8
C-C	[CH]=CCC#N + Fc1c[c]ccc1	117.5
C-F	N#CCC=Cc1c[c]ccc1 + fluorine atom ([F])	126.3
C-H	N#C[CH]C=Cc1cccc(F)c1 + hydrogen atom ([H])	77.5
C-H	N#CC[C]=Cc1cccc(F)c1 + hydrogen atom ([H])	110.0
C-H	N#CCC=[C]c1cccc(F)c1 + hydrogen atom ([H])	105.1
C-H	N#CCC=Cc1[c]ccc(F)c1 + hydrogen atom ([H])	112.8
C-H	N#CCC=Cc1c[c]cc(F)c1 + hydrogen atom ([H])	113.0
C-H	N#CCC=Cc1cc[c]c(F)c1 + hydrogen atom ([H])	115.7
C-H	N#CCC=Cc1[c]c(F)ccc1 + hydrogen atom ([H])	114.3

**CCC(Cl)C(C)=O**

bond	radicals formed	bond dissociation enthalpy (kcal/mol)
C-C	methyl radical ([CH3]) + [CH2]C(Cl)C(C)=O	89.6
C-C	ethyl radical ([CH2]C) + CC(=O)[CH]Cl	79.6
C-Cl	CC[CH]C(C)=O + chlorine atom ([Cl])	75.0
C-C	CC[CH]Cl + acetyl radical (C[C]=O)	79.2
C-C	CCC(Cl)[C]=O + methyl radical ([CH3])	84.8
C-H	[CH2]CC(Cl)C(C)=O + hydrogen atom ([H])	101.4
C-H	C[CH]C(Cl)C(C)=O + hydrogen atom ([H])	97.6
C-H	CC[C](Cl)C(C)=O + hydrogen atom ([H])	86.4
C-H	[CH2]C(=O)C(Cl)CC + hydrogen atom ([H])	95.7